Calculated proton affinities (isolated molecules, 298.15 K, from a machine-learned potential, ±0.02 eV)

**CC#CCC=N**

ion formed	atom	proton affinity (eV)
CC#CCC=[NH2+]	N	9.595

**CN(C)C=CCN**

ion formed	atom	proton affinity (eV)
CN(C)C=CC[NH3+]	N	9.934
C[NH+](C)C=CCN	N	9.766

**CCC(=N)OCC1CO1**

ion formed	atom	proton affinity (eV)
CCC(=[NH2+])OCC1CO1	N	10.073
CCC(=N)[OH+]CC1CO1	O	8.276

**C#Cc1ccc(N)[nH]1**

ion formed	atom	proton affinity (eV)
C#Cc1ccc([NH3+])[nH]1	N	8.848